Proton affinities, computed (isolated molecules, 298.15 K, from a machine-learned potential, ±1.8 kJ/mol)

C#CCC(O)CS

ion formed: atom, proton affinity (kJ/mol)
- C#CCC([OH2+])CS: O, 813.0
- C#CCC(O)C[SH2+]: S, 806.6

C#CCC(O)C[N+](=O)[O-]

- C#CCC([OH2+])C[N+](=O)[O-]: O, 797.9

C#CCC(O)S

- C#CCC(O)[SH2+]: S, 797.1
- C#CCC([OH2+])S: O, 786.0

C#CCC(O)[SiH3]

- C#CCC([OH2+])[SiH3]: O, 796.8

C#CCC(O)c1ccc(Cl)cc1

- C#CCC([OH2+])c1ccc(Cl)cc1: O, 805.9